**Calculated tautomeric equilibria (gas phase, 298.15 K, ±0.018 eV)**

tautomer A,tautomer B,ΔH (A to B) (eV),ΔG (A to B) (eV),B at equilibrium (%)
COC(=O)CC(C)(C)C,COC(O)=CC(C)(C)C,1.160,1.164,<1
COC(=O)CC1CCC1,COC(O)=CC1CCC1,1.089,1.089,<1
COC(=O)CCC(C)=O,C=C(O)CC=C(O)OC,1.643,1.680,<1
COC(=O)CCC(C)=O,COC(O)=CC=C(C)O,1.411,1.450,<1
COC(=O)CCC(C)=O,C=C(O)CCC(=O)OC,0.496,0.540,<1
COC(=O)CCC(C)=O,COC(O)=CCC(C)=O,1.080,1.100,<1
COC(=O)CCCl,COC(O)=CCCl,1.046,1.059,<1